Isomers of C12H19N, computed (isolated molecules, 298.15 K, ±1 kJ/mol)

isomer: enthalpy above the lowest of these (kJ/mol)
- C=C[C@H](C#CC)C[C@H](C=C)N(C)C: 0
- C=C[C@H](C#CC)C[C@@H](C=C)N(C)C: 1